Electron affinities of radicals, calculated (isolated molecules, 298.15 K, from a machine-learned potential, ±2 kJ/mol):

{"radical": "COC(=O)C(C)O[O]", "anion": "COC(=O)C(C)O[O-]", "electron_affinity_kj_per_mol": 166.7}
{"radical": "[S]CSc1ncccn1", "anion": "[S-]CSc1ncccn1", "electron_affinity_kj_per_mol": 234.3}